Computed forces (±9 kJ/mol/nm), one bond to hydrogen stretched or pressed. Atoms in the order of the SMILES, hydrogens last

molecule,bond,relaxed length (nm),length (nm),"force on H, away from its neighbour (kJ/mol/nm)",energy above the relaxed shape (kJ/mol)
CCCO/C=C\c1ccc([N+](=O)[O-])cc1,C15–H28,0.1078,0.0990,3876,15.4
CC(C)CC[C@@H](F)Br,C4–H16,0.1092,0.1312,-3722,50.0
C=C[C@@H](CC)OC(=O)CC(=O)O,C3–H16,0.1089,0.1417,-4304,95.3
CS(=O)(=O)[C@@H]1[C@@H]2[C@H]1[C@H]2C(F)(F)F,C8–H19,0.1086,0.1412,-4318,95.9
C=CC/C=C/C=C\C=C\CN,C3–H15,0.1093,0.1312,-3697,50.1
CCC(=S)c1ccc(C(F)(F)F)cc1,C1–H17,0.1089,0.0959,6162,35.3
O=CN1C[C@@H]1c1ccc([N+](=O)[O-])cc1,C4–H17,0.1082,0.1190,-2672,16.0